## Proton affinities (calculated, isolated molecules, 298.15 K, from a machine-learned potential, ±1.9 kJ/mol)

### S=CC1CCC1

ion formed,atom,proton affinity (kJ/mol)
[SH+]=CC1CCC1,S,835

### S=CCc1ccccc1

ion formed,atom,proton affinity (kJ/mol)
[SH+]=CCc1ccccc1,S,834

### S=CCl

ion formed,atom,proton affinity (kJ/mol)
[SH+]=CCl,S,754

### S=COc1ccccc1

ion formed,atom,proton affinity (kJ/mol)
[SH+]=COc1ccccc1,S,835
S=C[OH+]c1ccccc1,O,731